Geometry, computed (gas phase, Å, at the energy minimum):

33
C11H19NS2
H -1.74 -2.68 -1.86
H 1.25 2.64 -1.83
H -1.37 1.49 2.80
H -0.31 2.61 -0.40
C -0.00 -1.38 -1.66
C 0.33 0.60 0.02
H 2.26 1.50 0.14
H -1.29 -2.66 1.96
C -0.68 -2.75 -1.65
N -0.01 2.51 1.65
H -0.23 -3.41 -2.39
H -2.48 -2.53 0.66
C 1.70 0.90 -0.58
H 2.25 -0.03 -0.69
C -0.42 1.88 0.40
H 1.06 1.09 -2.65
C -1.03 -0.94 0.70
C 0.34 -0.43 1.18
H 2.66 1.73 -2.33
C 1.66 1.63 -1.92
S -0.45 -3.57 -0.05
C -0.66 -0.38 -0.71
H -1.49 1.68 0.49
C -0.30 1.69 2.79
H -0.02 -0.98 -2.67
H -1.49 0.12 -1.22
S 0.62 0.12 2.87
H 0.97 2.75 1.63
H -1.81 -0.32 1.13
C -1.42 -2.39 0.91
H -0.05 2.22 3.71
H 1.04 -1.54 -1.40
H 1.10 -1.19 0.99

Structure: CC[C@]12CNCS[C@H]1[C@@H]1CSCC[C@@H]12

33
C11H19NS2
H 2.35 -1.10 0.80
H -1.96 1.89 2.60
H -3.74 -1.00 -0.29
H -4.05 0.61 -0.95
S -3.54 0.64 1.41
H 3.65 2.09 -0.39
H 0.10 1.78 -0.03
C 1.20 0.00 -1.46
H 1.82 -2.73 -1.01
N 2.53 0.59 -1.28
C 0.45 1.02 0.67
H -1.89 2.31 0.90
C 1.31 -1.40 0.64
H -1.92 -0.50 -1.77
H -1.70 1.10 -1.12
H 1.68 -3.53 0.55
S 2.01 1.66 1.30
H 0.89 -1.50 1.64
H 1.31 -0.88 -2.10
C 0.56 -0.30 -0.11
C 2.61 1.77 -0.46
H 0.23 -3.03 -0.31
C -1.96 0.08 -0.85
H -1.26 -1.49 0.43
C -3.38 0.03 -0.31
H -0.60 -0.05 2.30
C -0.81 0.50 1.38
H 0.58 0.72 -2.01
C 1.26 -2.75 -0.07
H 3.18 -0.11 -0.95
C -0.97 -0.47 0.16
H 2.03 2.56 -0.92
C -1.95 1.48 1.59

Structure: CC[C@]12CNCS[C@@H]1[C@H]1CSCC[C@H]12

24
C7H14N2S
N 0.99 1.93 -0.34
H 1.92 -2.03 -0.29
H -3.13 0.21 -1.64
S -0.49 0.78 1.64
C -0.39 -1.03 1.88
C 0.95 -0.15 -0.61
N 0.83 -1.64 1.43
H 2.86 1.00 -0.93
H -0.51 -1.17 2.95
H -1.82 -0.91 -1.32
C 2.03 0.88 -0.25
H -2.68 -0.16 0.02
C -2.29 0.01 -0.98
H 2.40 0.73 0.77
H -1.79 2.08 -0.64
C -0.07 0.93 -0.15
H -1.23 -1.51 1.37
C -1.31 1.17 -0.99
H 0.18 -2.15 -0.46
H 1.62 -1.22 1.90
H -0.96 1.36 -2.01
H 1.03 2.64 0.38
H 0.87 -0.23 -1.70
C 0.98 -1.55 -0.02

Structure: CC[C@]12NC[C@H]1CNCS2

38
C13H17N3O5
H 3.87 -0.10 -0.62
O 2.74 1.13 -1.73
H 2.69 -1.68 2.79
H 2.86 -2.63 1.31
C -1.88 0.29 1.61
H 0.36 -2.39 0.92
N -1.39 0.42 -2.53
O -2.90 1.08 1.99
H -0.26 -1.46 -0.97
H -1.32 2.32 -0.11
C 0.32 -0.54 -1.09
C 2.88 0.16 -1.03
H 0.24 -0.60 -3.26
O -1.95 -0.91 1.64
C 0.03 0.09 -2.44
H 2.17 -1.80 -0.65
H 1.93 -3.27 2.66
C 2.17 -2.36 2.12
C -2.34 -0.12 -3.30
C 0.48 1.14 2.29
H -2.14 -0.90 -4.01
H 0.68 2.18 2.52
C -3.22 1.33 -2.09
H -3.95 1.98 -1.64
H 0.15 0.61 3.19
C 0.22 0.40 0.12
C 1.80 -0.78 -0.59
N -3.52 0.43 -3.06
C -0.64 1.07 1.17
O -1.02 2.39 0.81
H 0.61 0.99 -2.58
H -2.62 1.99 1.80
C 0.90 -1.71 1.59
H 0.82 1.26 -0.21
C 1.23 -0.41 0.86
H 0.22 -1.51 2.41
O 1.71 0.54 1.81
N -1.94 1.37 -1.73

Structure: CC[C@]12OC[C@](O)(C(=O)O)[C@@H]1[C@@H](Cn1cncn1)[C@H]2C=O

50
C16H28N2O3S
H -0.22 -0.48 2.54
C -2.54 1.91 -1.58
H -3.55 3.01 -3.13
H -2.44 -1.38 -0.69
H -0.69 1.89 0.58
O -2.56 -2.92 -2.50
S -2.53 0.52 1.19
H -2.61 1.66 -3.74
H -3.40 1.29 -1.36
H -2.37 2.74 2.11
C 0.09 -0.25 -2.82
H -2.57 2.74 -0.87
C 4.24 -0.93 2.22
O -0.47 -3.34 -2.10
C -2.37 1.73 2.52
H -3.23 1.61 3.16
H -0.12 1.66 -3.82
O -0.12 1.82 -1.75
C -1.27 1.10 -1.29
H 3.53 -2.72 3.22
C -1.44 -1.42 -1.11
H 1.44 1.47 -3.01
H 0.03 -0.75 -3.78
C 0.59 -0.15 1.88
C -1.03 0.91 0.22
C 0.38 1.24 -2.95
N -1.49 -2.68 -1.96
C 0.08 -0.12 0.44
H 4.74 -0.02 2.56
H 0.87 -0.74 -2.23
H 0.87 0.87 2.19
C -0.38 -1.52 -0.02
C 3.06 -0.57 1.30
H 3.01 0.50 1.13
H -0.80 -2.06 0.82
C -1.25 -0.25 -2.07
H 1.63 -1.52 4.06
N 2.27 -1.02 3.46
H 4.12 -1.48 4.35
H 3.13 -1.06 0.33
C -2.62 2.45 -3.00
H 1.57 -2.06 1.75
H 4.98 -1.56 1.73
H 0.47 -2.09 -0.39
C 3.59 -1.64 3.41
H -2.07 -0.27 -2.78
H 0.90 0.20 -0.20
C 1.81 -1.03 2.07
H -1.80 3.13 -3.20
H -1.46 1.56 3.09

Structure: CC[C@]12OCC[C@H]1[C@@H]([N+](=O)[O-])C[C@H](C[C@H]1CCCN1)[C@@H]2SC

50
C16H28N2O3S
H 0.91 0.41 -1.75
H 1.85 -3.33 1.97
H 1.05 4.92 2.22
H -1.32 1.64 -1.25
C 1.92 -0.86 -0.34
H 2.29 -0.81 0.69
H -1.91 4.17 0.13
H -4.59 -1.74 0.36
C -0.92 1.74 -0.24
H 0.46 -1.62 -2.52
H 1.92 4.67 0.71
H 0.66 -3.74 3.20
C -3.57 -1.93 0.04
H -0.39 -4.42 -1.88
H -1.10 4.54 -1.39
H -1.79 1.84 0.42
H -0.16 3.02 1.87
C 1.14 0.39 -0.68
H -1.09 -2.47 2.14
C 1.12 -2.14 -0.51
H 1.70 -2.97 -0.11
H -0.74 5.98 1.05
H 0.69 3.02 -0.90
H -1.25 -0.84 -1.15
O 3.20 -0.45 -2.26
H 0.36 6.07 -0.31
O 4.06 -1.68 -0.69
H -3.52 -1.84 -1.05
C -0.99 -0.80 -0.09
S -2.57 -0.64 0.81
H 0.29 -1.42 2.22
O -0.90 -3.22 -0.30
H 1.46 -3.05 -2.46
H 0.12 0.54 1.19
C -0.21 -2.10 0.25
C 0.79 -3.52 2.14
N 3.17 -0.99 -1.16
C -0.56 -3.36 -1.69
C -0.08 -2.33 1.75
N 0.55 3.17 1.15
C 0.95 4.58 1.19
H 1.76 1.26 -0.47
H 0.50 -4.41 1.58
C 0.69 -2.50 -1.93
C -0.11 3.02 -0.15
H -1.40 -3.03 -2.31
C -0.11 5.38 0.39
C -0.93 4.30 -0.34
C -0.15 0.47 0.13
H -3.26 -2.92 0.34

Structure: CC[C@]12OCC[C@H]1[C@@H]([N+](=O)[O-])C[C@@H](C[C@H]1CCCN1)[C@@H]2SC